Computed reaction enthalpies from bond strengths (gas phase, 298.15 K, bond dissociation enthalpies in kcal/mol, machine-learned potential, ±0.5 kcal/mol)

C=CSC(O)C=C + O (water) → C=CO (vinyl alcohol) + C=CSCO; broken C-C in C=CSC(O)C=C 94.2, O-H in O (water) 118.6; formed C-O in C=CO (vinyl alcohol) 109.7, C-H in C=CSCO 92.4; ΔH 212.8 - 202.1 = 10.7 kcal/mol

C#CC(=C)C=C + S (hydrogen sulfide) → C#CC(=C)C=CS + [H][H] (hydrogen); broken C-H in C#CC(=C)C=C 112.6, S-H in S (hydrogen sulfide) 90.9; formed C-S in C#CC(=C)C=CS 88.6, H-H in [H][H] (hydrogen) 104.1; ΔH 203.5 - 192.7 = 10.8 kcal/mol

C#CCC(=C)C=CC(=O)O + [H][H] (hydrogen) → C=C(C)C=CC(=O)O + C#C (acetylene); broken C-C in C#CCC(=C)C=CC(=O)O 113.4, H-H in [H][H] (hydrogen) 104.1; formed C-H in C=C(C)C=CC(=O)O 91.1, C-H in C#C (acetylene) 133.2; ΔH 217.5 - 224.3 = -6.8 kcal/mol

C#CCC(=C)C=CS + [H][H] (hydrogen) → C#C (acetylene) + C=C(C)C=CS; broken C-C in C#CCC(=C)C=CS 113.3, H-H in [H][H] (hydrogen) 104.1; formed C-H in C#C (acetylene) 133.2, C-H in C=C(C)C=CS 91.0; ΔH 217.4 - 224.2 = -6.8 kcal/mol

C#CCC=CC(=C)c1ccc(OC)cc1 + O (water) → C#CCC=CC(=C)O + COc1ccccc1 (anisole); broken C-C in C#CCC=CC(=C)c1ccc(OC)cc1 106.7, O-H in O (water) 118.6; formed C-O in C#CCC=CC(=C)O 102.2, C-H in COc1ccccc1 (anisole) 113.7; ΔH 225.3 - 215.9 = 9.4 kcal/mol